Conformers, calculated (gas phase, atoms numbered as in the SMILES, hydrogens last, ±0.1 kcal/mol):

C=CCSCc1ccccc1:

conformer: shape | relative energy (kcal/mol)
1: C1-C2-C3-S4 119°; C2-C3-S4-C5 -66°; C3-S4-C5-C6 -61°; S4-C5-C6-C7 -57° | 0.00
2: C1-C2-C3-S4 10°; C2-C3-S4-C5 70°; C3-S4-C5-C6 57°; S4-C5-C6-C7 -108° | 1.38
3: C1-C2-C3-S4 -114°; C2-C3-S4-C5 67°; C3-S4-C5-C6 178°; S4-C5-C6-C7 91° | 1.65
4: C1-C2-C3-S4 116°; C2-C3-S4-C5 70°; C3-S4-C5-C6 57°; S4-C5-C6-C7 66° | 2.04
5: C1-C2-C3-S4 113°; C2-C3-S4-C5 171°; C3-S4-C5-C6 61°; S4-C5-C6-C7 67° | 2.12

CC#CCSCC:

1: C3-C4-S5-C6 -54°; C4-S5-C6-C7 -65° | 0.00
2: C3-C4-S5-C6 -61°; C4-S5-C6-C7 180° | 0.49
3: C3-C4-S5-C6 -64°; C4-S5-C6-C7 92° | 1.31
4: C3-C4-S5-C6 78°; C4-S5-C6-C7 -74° | 1.34
5: C3-C4-S5-C6 180°; C4-S5-C6-C7 -180° | 1.61